Conformers (computed, gas phase, atoms numbered as in the SMILES, hydrogens last, ±0.1 kcal/mol)

FC(F)/C=C/C=C/C=C\Oc1ccccc1:

conformer: shape | ΔE (kcal/mol)
1: F1-C2-C4-C5 123°; C4-C5-C6-C7 180°; C6-C7-C8-C9 -179°; C8-C9-O10-C11 -155°; C9-O10-C11-C12 -150° | 0.00
2: F1-C2-C4-C5 -6°; C4-C5-C6-C7 180°; C6-C7-C8-C9 178°; C8-C9-O10-C11 155°; C9-O10-C11-C12 152° | 0.75
3: F1-C2-C4-C5 6°; C4-C5-C6-C7 180°; C6-C7-C8-C9 179°; C8-C9-O10-C11 155°; C9-O10-C11-C12 -31° | 0.76
4: F1-C2-C4-C5 120°; C4-C5-C6-C7 180°; C6-C7-C8-C9 -3°; C8-C9-O10-C11 -162°; C9-O10-C11-C12 37° | 2.02

FC(F)/C=C/C=C\C=C/Oc1ccccc1:

1: F1-C2-C4-C5 121°; C4-C5-C6-C7 -180°; C6-C7-C8-C9 -175°; C8-C9-O10-C11 -156°; C9-O10-C11-C12 31° | 0.00
2: F1-C2-C4-C5 125°; C4-C5-C6-C7 180°; C6-C7-C8-C9 -178°; C8-C9-O10-C11 -155°; C9-O10-C11-C12 -150° | 0.51
3: F1-C2-C4-C5 119°; C4-C5-C6-C7 -167°; C6-C7-C8-C9 43°; C8-C9-O10-C11 -138°; C9-O10-C11-C12 15° | 1.93
4: F1-C2-C4-C5 -126°; C4-C5-C6-C7 -174°; C6-C7-C8-C9 44°; C8-C9-O10-C11 162°; C9-O10-C11-C12 146° | 3.22
5: F1-C2-C4-C5 -7°; C4-C5-C6-C7 -39°; C6-C7-C8-C9 173°; C8-C9-O10-C11 155°; C9-O10-C11-C12 152° | 3.40

FC(F)/C=C/C=C\C=C\Oc1ccccc1:

1: F1-C2-C4-C5 121°; C4-C5-C6-C7 179°; C6-C7-C8-C9 -179°; C8-C9-O10-C11 157°; C9-O10-C11-C12 151° | 0.00
2: F1-C2-C4-C5 6°; C4-C5-C6-C7 180°; C6-C7-C8-C9 -179°; C8-C9-O10-C11 -155°; C9-O10-C11-C12 30° | 0.64
3: F1-C2-C4-C5 -123°; C4-C5-C6-C7 -180°; C6-C7-C8-C9 -180°; C8-C9-O10-C11 -1°; C9-O10-C11-C12 93° | 0.79
4: F1-C2-C4-C5 -123°; C4-C5-C6-C7 -179°; C6-C7-C8-C9 178°; C8-C9-O10-C11 2°; C9-O10-C11-C12 83° | 0.81
5: F1-C2-C4-C5 121°; C4-C5-C6-C7 -41°; C6-C7-C8-C9 178°; C8-C9-O10-C11 158°; C9-O10-C11-C12 149° | 3.08

F/C=C/C=C/C=C/F:

1: C2-C3-C4-C5 -180°; C4-C5-C6-C7 180° | 0.00
2: C2-C3-C4-C5 38°; C4-C5-C6-C7 -179° | 2.95
3: C2-C3-C4-C5 38°; C4-C5-C6-C7 38° | 5.48
4: C2-C3-C4-C5 -40°; C4-C5-C6-C7 39° | 6.30